# Conformers (calculated, gas phase, atoms numbered as in the SMILES, hydrogens last, ±0.4 kJ/mol)

## CO[C@H]1CC(=O)N(C(C)=O)C1

conformer	shape	relative energy (kJ/mol)
1	C1-O2-C3-C4 169°; C5-N7-C8-C9 4°	0.00
2	C1-O2-C3-C4 78°; C5-N7-C8-C9 6°	1.26
3	C1-O2-C3-C4 72°; C5-N7-C8-C9 -5°	2.96
4	C1-O2-C3-C4 175°; C5-N7-C8-C9 -5°	2.99
5	C1-O2-C3-C4 -60°; C5-N7-C8-C9 3°	7.31

## CO[C@H]1CC(=O)N(C(C)C)C1

conformer	shape	relative energy (kJ/mol)
1	C1-O2-C3-C4 69°; C5-N7-C8-C9 -146°	0.00
2	C1-O2-C3-C4 77°; C5-N7-C8-C9 -122°	0.08
3	C1-O2-C3-C4 76°; C5-N7-C8-C9 103°	0.25
4	C1-O2-C3-C4 169°; C5-N7-C8-C9 113°	0.93